Conformers (calculated, isolated molecules, atoms numbered as in the SMILES, hydrogens last, from a machine-learned potential, ±0.1 kcal/mol)

NC(=O)[C@@]12CCCCN(C(F)F)[C@@H]1CCC[C@@H]2NO:

conformer: shape | energy above the lowest (kcal/mol)
1: H20-N1-C2-O3 -5°; N1-C2-C4-C5 -154°; C8-N9-C10-F11 -157°; C16-C17-N18-O19 78°; C17-N18-O19-H40 -126°; C2 on C4 equatorial; C5 on C4 axial; N9 on C13 equatorial; N18 on C17 equatorial; hydrogen bond N18-H···O3 2.12 Å | 0.00
2: H20-N1-C2-O3 -9°; N1-C2-C4-C5 57°; C8-N9-C10-F11 -59°; C16-C17-N18-O19 -40°; C17-N18-O19-H40 -130°; C2 on C4 equatorial; C5 on C4 axial; N9 on C13 equatorial; N18 on C17 equatorial | 3.29
3: H20-N1-C2-O3 161°; N1-C2-C4-C5 -60°; C8-N9-C10-F11 -56°; C16-C17-N18-O19 71°; C17-N18-O19-H40 61°; C2 on C4 equatorial; C5 on C4 axial; N9 on C13 equatorial; N18 on C17 equatorial; hydrogen bond N1-H···N9 2.10 Å; hydrogen bond N18-H···O3 2.15 Å | 3.49
4: H20-N1-C2-O3 -11°; N1-C2-C4-C5 42°; C8-N9-C10-F11 -66°; C16-C17-N18-O19 72°; C17-N18-O19-H40 119°; C2 on C4 equatorial; C5 on C4 axial; N9 on C13 equatorial; N18 on C17 equatorial | 4.45
5: H20-N1-C2-O3 -7°; N1-C2-C4-C5 65°; C8-N9-C10-F11 -57°; C16-C17-N18-O19 61°; C17-N18-O19-H40 124° | 5.42

NC(=O)[C@@]12CCCCN(C(F)F)[C@@H]1CCC[C@H]2NO:

1: H20-N1-C2-O3 -8°; N1-C2-C4-C5 42°; C8-N9-C10-F11 -65°; C16-C17-N18-O19 -64°; C17-N18-O19-H40 -125° | 0.00
2: H20-N1-C2-O3 -7°; N1-C2-C4-C5 65°; C8-N9-C10-F11 61°; C16-C17-N18-O19 -139°; C17-N18-O19-H40 -120° | 1.81
3: H20-N1-C2-O3 -168°; N1-C2-C4-C5 72°; C8-N9-C10-F11 -56°; C16-C17-N18-O19 -63°; C17-N18-O19-H40 122° | 2.11
4: H20-N1-C2-O3 -155°; N1-C2-C4-C5 62°; C8-N9-C10-F11 -69°; C16-C17-N18-O19 -135°; C17-N18-O19-H40 -126° | 2.97

NC(=O)[C@@]12CCCCN(C(F)F)[C@H]1CCC[C@@H]2NO:

1: H20-N1-C2-O3 -161°; N1-C2-C4-C5 -101°; C8-N9-C10-F11 58°; C16-C17-N18-O19 67°; C17-N18-O19-H40 -125°; C2 on C4 axial; C5 on C4 equatorial; N9 on C13 equatorial; N18 on C17 axial; hydrogen bond N1-H···N9 2.06 Å | 0.00
2: H20-N1-C2-O3 9°; N1-C2-C4-C5 57°; C8-N9-C10-F11 -65°; C16-C17-N18-O19 61°; C17-N18-O19-H40 126°; C2 on C4 axial; C5 on C4 equatorial; N9 on C13 equatorial; N18 on C17 axial | 2.12
3: H20-N1-C2-O3 -11°; N1-C2-C4-C5 7°; C8-N9-C10-F11 -57°; C16-C17-N18-O19 -176°; C17-N18-O19-H40 -119° | 3.14
4: H20-N1-C2-O3 169°; N1-C2-C4-C5 61°; C8-N9-C10-F11 -73°; C16-C17-N18-O19 73°; C17-N18-O19-H40 -125°; C2 on C4 axial; C5 on C4 equatorial; N9 on C13 equatorial; N18 on C17 axial | 3.49
5: H20-N1-C2-O3 10°; N1-C2-C4-C5 58°; C8-N9-C10-F11 -71°; C16-C17-N18-O19 152°; C17-N18-O19-H40 -124°; C2 on C4 axial; C5 on C4 equatorial; N9 on C13 equatorial; N18 on C17 axial | 5.63

NC(=O)[C@@]12CCCCN(C(F)F)[C@H]1CCC[C@H]2NO:

1: H20-N1-C2-O3 -164°; N1-C2-C4-C5 73°; C8-N9-C10-F11 47°; C16-C17-N18-O19 -66°; C17-N18-O19-H40 122°; C2 on C4 axial; C5 on C4 equatorial; N9 on C13 equatorial; N18 on C17 equatorial | 0.00
2: H20-N1-C2-O3 -5°; N1-C2-C4-C5 -101°; C8-N9-C10-F11 160°; C16-C17-N18-O19 32°; C17-N18-O19-H40 77°; C2 on C4 axial; C5 on C4 equatorial; N9 on C13 equatorial; N18 on C17 equatorial; hydrogen bond N1-H···N9 2.11 Å; hydrogen bond O19-H···O3 1.80 Å | 4.97
3: H20-N1-C2-O3 180°; N1-C2-C4-C5 63°; C8-N9-C10-F11 151°; C16-C17-N18-O19 -66°; C17-N18-O19-H40 -122° | 5.60
4: H20-N1-C2-O3 162°; N1-C2-C4-C5 -177°; C8-N9-C10-F11 57°; C16-C17-N18-O19 -54°; C17-N18-O19-H40 -127°; C2 on C4 axial; C5 on C4 equatorial; N9 on C13 equatorial; N18 on C17 equatorial | 6.12
5: H20-N1-C2-O3 6°; N1-C2-C4-C5 -176°; C8-N9-C10-F11 -57°; C16-C17-N18-O19 -151°; C17-N18-O19-H40 -111° | 6.99

NC(=O)[C@@]12CCCCN[C@@]1(OC(F)(F)c1ncco1)O2:

1: H21-N1-C2-O3 -5°; N1-C2-C4-C5 165°; N9-C10-O11-C12 110°; C10-O11-C12-F13 -47°; O11-C12-C15-N16 45° | 0.00
2: H21-N1-C2-O3 -8°; N1-C2-C4-C5 161°; N9-C10-O11-C12 107°; C10-O11-C12-F13 -163°; O11-C12-C15-N16 47° | 0.90
3: H21-N1-C2-O3 -178°; N1-C2-C4-C5 164°; N9-C10-O11-C12 95°; C10-O11-C12-F13 -38°; O11-C12-C15-N16 -127° | 1.47
4: H21-N1-C2-O3 -7°; N1-C2-C4-C5 162°; N9-C10-O11-C12 94°; C10-O11-C12-F13 -33°; O11-C12-C15-N16 27° | 1.53
5: H21-N1-C2-O3 -5°; N1-C2-C4-C5 167°; N9-C10-O11-C12 70°; C10-O11-C12-F13 136°; O11-C12-C15-N16 64°; hydrogen bond N9-H···N16 2.27 Å | 1.82

NC(=O)[C@@]12CCOC[C@@H]1NCC[C@@H]1CON[C@H]12:

1: H18-N1-C2-O3 -12°; N1-C2-C4-C5 57° | 0.00
2: H18-N1-C2-O3 -1°; N1-C2-C4-C5 29° | 3.07
3: H18-N1-C2-O3 168°; N1-C2-C4-C5 92°; C2 on C4 equatorial; C17 on C4 axial; N10 on C9 equatorial | 3.29
4: H18-N1-C2-O3 -176°; N1-C2-C4-C5 30° | 3.70